Isomers of C13H22 (calculated, isolated molecules, 298.15 K, from a machine-learned potential, ±2 kJ/mol)

isomer: enthalpy above the lowest of these (kJ/mol)
- C=C[C@@H](CC)C[C@H](C=C)C1CCC1: 254
- C=CC[C@@H](C=C)C[C@@H](C=C)C(C)C: 236
- C1CC[C@@H](CC2CC2)[C@@H]2CC[C@@H]2C1: 208
- CC(C)(C)[C@@H]1C=CCC[C@H]1C1CC1: 170
- C1CCC23CCCC[C@@H]2CC[C@H]3C1: 10
- C1CC[C@@H]2[C@@H](C1)CC[C@@H]1CCC[C@H]12: 0